**Isomers of C8H14OS2, calculated (gas phase, 298.15 K, ±0.2 kcal/mol)**

isomer	ΔH relative to the lowest isomer listed (kcal/mol)
C1C[C@@H]2COCS[C@H]2CCS1	0.0
C1C[C@@H]2COCS[C@@H]2CCS1	2.9